## Conformers (computed, isolated molecules, atoms numbered as in the SMILES, hydrogens last, from a machine-learned potential, ±0.4 kJ/mol)

### CC(=O)C[C@H](O)[Si](C)(C)C

conformer: shape | relative energy (kJ/mol)
1: C1-C2-C4-C5 -179°; C2-C4-C5-O6 -61°; C4-C5-O6-H17 64°; C4-C5-Si7-C8 -179°; hydrogen bond O6-H···O3 2.12 Å | 0.00
2: C1-C2-C4-C5 168°; C2-C4-C5-O6 66°; C4-C5-O6-H17 -66°; C4-C5-Si7-C8 -19°; hydrogen bond O6-H···O3 2.17 Å | 6.59
3: C1-C2-C4-C5 164°; C2-C4-C5-O6 61°; C4-C5-O6-H17 -59°; C4-C5-Si7-C8 -164°; hydrogen bond O6-H···O3 2.06 Å | 7.59
4: C1-C2-C4-C5 -78°; C2-C4-C5-O6 70°; C4-C5-O6-H17 68°; C4-C5-Si7-C8 -47° | 13.91
5: C1-C2-C4-C5 -53°; C2-C4-C5-O6 -47°; C4-C5-O6-H17 -60°; C4-C5-Si7-C8 68° | 14.22

### C#C[C@H](C(=O)CC=O)N(c1nc(F)nc2c(S)snc12)[C@H](O)Br

1: C2-C3-C4-O5 -169°; C3-C4-C6-C7 65°; C4-C6-C7-O8 1°; C2-C3-N9-C10 71°; C3-N9-C10-N11 3°; hydrogen bond O22-H···N19 1.74 Å | 0.00
2: C2-C3-C4-O5 -119°; C3-C4-C6-C7 118°; C4-C6-C7-O8 -136°; C2-C3-N9-C10 -179°; C3-N9-C10-N11 -167°; hydrogen bond O22-H···N11 1.86 Å | 1.32
3: C2-C3-C4-O5 -16°; C3-C4-C6-C7 -65°; C4-C6-C7-O8 -8°; C2-C3-N9-C10 -137°; C3-N9-C10-N11 -7°; hydrogen bond O22-H···N19 1.75 Å | 2.37
4: C2-C3-C4-O5 -99°; C3-C4-C6-C7 72°; C4-C6-C7-O8 -102°; C2-C3-N9-C10 -168°; C3-N9-C10-N11 -7°; hydrogen bond O22-H···N19 1.79 Å | 4.70
5: C2-C3-C4-O5 -165°; C3-C4-C6-C7 -81°; C4-C6-C7-O8 5°; C2-C3-N9-C10 -138°; C3-N9-C10-N11 -179°; hydrogen bond O22-H···N11 1.95 Å | 11.40

### c1cc(OC[C@H]2CCC[C@H]3OCO[C@H]4CCC[C@@]234)cnn1

1: C2-C3-O4-C5 0°; C3-O4-C5-C6 178°; O4-C5-C6-C7 52°; C5 on C6 equatorial; O11 on C10 equatorial; C17 on C18 axial; C14 on C18 equatorial; C9 on C10 equatorial; C15 on C14 equatorial; C17 on C18 axial; C6 on C18 equatorial | 0.00
2: C2-C3-O4-C5 -1°; C3-O4-C5-C6 -76°; O4-C5-C6-C7 151°; C5 on C6 equatorial; O11 on C10 equatorial; C17 on C18 axial; C14 on C18 equatorial; C9 on C10 equatorial; C15 on C14 equatorial; C17 on C18 axial; C6 on C18 equatorial | 1.45
3: C2-C3-O4-C5 0°; C3-O4-C5-C6 -179°; O4-C5-C6-C7 64° | 11.55
4: C2-C3-O4-C5 -180°; C3-O4-C5-C6 -179°; O4-C5-C6-C7 64° | 13.59
5: C2-C3-O4-C5 179°; C3-O4-C5-C6 -178°; O4-C5-C6-C7 71° | 17.11

### c1cc(OC[C@H]2CCC[C@H]3OCO[C@@H]4CCC[C@]234)cnn1

1: C2-C3-O4-C5 -2°; C3-O4-C5-C6 -179°; O4-C5-C6-C7 61°; C5 on C6 axial; O11 on C10 axial; C17 on C18 axial; C14 on C18 equatorial; C9 on C10 equatorial; C15 on C14 axial; C17 on C18 equatorial; C6 on C18 axial | 0.00
2: C2-C3-O4-C5 177°; C3-O4-C5-C6 -178°; O4-C5-C6-C7 61°; C5 on C6 axial; O11 on C10 axial; C17 on C18 axial; C14 on C18 equatorial; C9 on C10 equatorial; C15 on C14 axial; C17 on C18 equatorial; C6 on C18 axial | 1.49
3: C2-C3-O4-C5 177°; C3-O4-C5-C6 -179°; O4-C5-C6-C7 61°; C5 on C6 axial; O11 on C10 axial; C17 on C18 axial; C14 on C18 equatorial; C9 on C10 equatorial; C15 on C14 axial; C17 on C18 equatorial; C6 on C18 axial | 3.22
4: C2-C3-O4-C5 -177°; C3-O4-C5-C6 79°; O4-C5-C6-C7 58°; C5 on C6 axial; O11 on C10 axial; C17 on C18 axial; C14 on C18 equatorial; C9 on C10 equatorial; C15 on C14 axial; C17 on C18 equatorial; C6 on C18 axial | 6.36
5: C2-C3-O4-C5 -7°; C3-O4-C5-C6 -122°; O4-C5-C6-C7 63°; C5 on C6 axial; O11 on C10 axial; C17 on C18 axial; C14 on C18 equatorial; C9 on C10 equatorial; C15 on C14 axial; C17 on C18 equatorial; C6 on C18 axial | 9.47

### c1cc(OC[C@H]2CCC[C@H]3OCO[C@@H]4CCC[C@@]234)cnn1

1: C2-C3-O4-C5 0°; C3-O4-C5-C6 -180°; O4-C5-C6-C7 62° | 0.00
2: C2-C3-O4-C5 -1°; C3-O4-C5-C6 180°; O4-C5-C6-C7 -57° | 2.16
3: C2-C3-O4-C5 179°; C3-O4-C5-C6 178°; O4-C5-C6-C7 59° | 2.36
4: C2-C3-O4-C5 1°; C3-O4-C5-C6 179°; O4-C5-C6-C7 150° | 2.51
5: C2-C3-O4-C5 1°; C3-O4-C5-C6 -180°; O4-C5-C6-C7 -54° | 6.64

### Nc1ccc([C@H]2C=C(C3CCC3)C2)cc1

1: H16-N1-C2-C3 156°; C4-C5-C6-C7 -40°; C7-C8-C9-C10 -129° | 0.00
2: H16-N1-C2-C3 27°; C4-C5-C6-C7 142°; C7-C8-C9-C10 -1° | 1.00
3: H16-N1-C2-C3 -157°; C4-C5-C6-C7 -43°; C7-C8-C9-C10 6° | 2.20
4: H16-N1-C2-C3 -27°; C4-C5-C6-C7 141°; C7-C8-C9-C10 -105° | 2.78